**Electron affinities of radicals (calculated, isolated molecules, 298.15 K, machine-learned potential, ±0.5 kcal/mol)**

radical: anion | electron affinity (kcal/mol)
- [CH2]C(=O)NCCCC=C: C=CCCCNC([CH2-])=O | 35.8
- O=C(O)[CH]CCO: O=C(O)[CH-]CCO | 49.2
- C=CCCC[N]C(C)=O: C=CCCC[N-]C(C)=O | 63.3
- [O]C(=O)CCCO: O=C([O-])CCCO | 88.7